**Conformers, computed (gas phase, atoms numbered as in the SMILES, hydrogens last, machine-learned potential, ±0.4 kJ/mol)**

O=C(O)C/C(O)=C/C(=O)CC(F)(F)F

conformer: shape | ΔE (kJ/mol)
1: O1-C2-O3-H15 0°; O1-C2-C4-C5 -16°; C2-C4-C5-O6 -75°; C4-C5-O6-H18 178°; C5-C7-C8-O9 -1°; hydrogen bond O6-H···O9 1.67 Å | 0.00
2: O1-C2-O3-H15 0°; O1-C2-C4-C5 13°; C2-C4-C5-O6 74°; C4-C5-O6-H18 -179°; C5-C7-C8-O9 0°; hydrogen bond O6-H···O9 1.67 Å | 1.49
3: O1-C2-O3-H15 0°; O1-C2-C4-C5 10°; C2-C4-C5-O6 -171°; C4-C5-O6-H18 -179°; C5-C7-C8-O9 1°; hydrogen bond O6-H···O9 1.64 Å | 1.86
4: O1-C2-O3-H15 0°; O1-C2-C4-C5 -16°; C2-C4-C5-O6 -78°; C4-C5-O6-H18 179°; C5-C7-C8-O9 -2°; hydrogen bond O6-H···O9 1.67 Å | 4.13

O=C(O)C/C(O)=C\C(=O)CC(F)(F)F

1: O1-C2-O3-H15 0°; O1-C2-C4-C5 1°; C2-C4-C5-O6 -3°; C4-C5-O6-H18 2°; C5-C7-C8-O9 1°; hydrogen bond O6-H···O1 1.72 Å | 0.00
2: O1-C2-O3-H15 175°; O1-C2-C4-C5 -93°; C2-C4-C5-O6 84°; C4-C5-O6-H18 -7°; C5-C7-C8-O9 18°; hydrogen bond O3-H···O9 1.78 Å | 4.41
3: O1-C2-O3-H15 175°; O1-C2-C4-C5 -93°; C2-C4-C5-O6 84°; C4-C5-O6-H18 -8°; C5-C7-C8-O9 19°; hydrogen bond O3-H···O9 1.79 Å | 7.66
4: O1-C2-O3-H15 180°; O1-C2-C4-C5 101°; C2-C4-C5-O6 -90°; C4-C5-O6-H18 176°; C5-C7-C8-O9 -16°; hydrogen bond O3-H···O9 1.75 Å | 10.19

CC(C)(C)[C@@H]1CCCCCOC1

conformer: shape; ΔE (kJ/mol)
1: C1-C2-C5-C6 -175°; 0.00
2: C1-C2-C5-C6 -169°; 2.30
3: C1-C2-C5-C6 49°; 9.85
4: C1-C2-C5-C6 -166°; 11.02
5: C1-C2-C5-C6 -55°; 12.63

CC(C)[C@@H]1C[C@@H](O)O[C@@H]2CC[C@@H]21

conformer: shape | ΔE (kJ/mol)
1: C1-C2-C4-C5 -178°; C5-C6-O7-H24 -178°; C2 on C4 equatorial; O7 on C6 axial; C10 on C9 axial; C11 on C12 axial | 0.00
2: C1-C2-C4-C5 -174°; C5-C6-O7-H24 -177°; C2 on C4 equatorial; O7 on C6 axial; C10 on C9 axial; C11 on C12 axial | 5.51
3: C1-C2-C4-C5 -71°; C5-C6-O7-H24 -178°; C2 on C4 equatorial; O7 on C6 axial; C10 on C9 axial; C11 on C12 axial | 6.63
4: C1-C2-C4-C5 180°; C5-C6-O7-H24 178° | 23.45
5: C1-C2-C4-C5 -78°; C5-C6-O7-H24 -177° | 25.94

CC(C)[C@@H]1C[C@@H](O)O[C@H]2CC[C@@H]21

1: C1-C2-C4-C5 -50°; C5-C6-O7-H24 177° | 0.00
2: C1-C2-C4-C5 -42°; C5-C6-O7-H24 66°; C2 on C4 axial; O7 on C6 equatorial; C10 on C9 equatorial; C11 on C12 equatorial | 4.64
3: C1-C2-C4-C5 57°; C5-C6-O7-H24 177° | 8.41
4: C1-C2-C4-C5 -170°; C5-C6-O7-H24 176° | 8.55
5: C1-C2-C4-C5 68°; C5-C6-O7-H24 175°; C2 on C4 axial; O7 on C6 equatorial; C10 on C9 equatorial; C11 on C12 equatorial | 14.67

CC(C)[C@@H]1C[C@@H](O)O[C@H]2CC[C@H]21

1: C1-C2-C4-C5 177°; C5-C6-O7-H24 179° | 0.00
2: C1-C2-C4-C5 -41°; C5-C6-O7-H24 169°; C2 on C4 axial; O7 on C6 equatorial; C10 on C9 axial; C11 on C12 axial | 12.79
3: C1-C2-C4-C5 56°; C5-C6-O7-H24 166° | 14.15
4: C1-C2-C4-C5 175°; C5-C6-O7-H24 76° | 15.77
5: C1-C2-C4-C5 -176°; C5-C6-O7-H24 43° | 16.74